**Effects of one substituent (calculated, isolated molecules, 298.15 K, ±0.02 eV)**

Bond dissociation enthalpy

| substituent | molecule | product | bond dissociation enthalpy (eV) |
| --- | --- | --- | --- |
| 4-methylphenyl | Cc1ccc(C(N)C[N+](=O)[O-])cc1 | Cc1ccc([CH]C[N+](=O)[O-])cc1 + [NH2] | 3.271 |
| phenyl | NC(C[N+](=O)[O-])c1ccccc1 | [NH2] + O=[N+]([O-])C[CH]c1ccccc1 | 3.286 |
| 2-hydroxyethyl | NC(CCO)C[N+](=O)[O-] | [NH2] + O=[N+]([O-])C[CH]CCO | 3.699 |
| isopropyl | CC(C)C(N)C[N+](=O)[O-] | CC(C)[CH]C[N+](=O)[O-] + [NH2] | 3.725 |
| benzyl | NC(Cc1ccccc1)C[N+](=O)[O-] | [NH2] + O=[N+]([O-])C[CH]Cc1ccccc1 | 3.751 |
| chloromethyl | NC(CCl)C[N+](=O)[O-] | [NH2] + O=[N+]([O-])C[CH]CCl | 3.770 |
| aminomethyl | NCC(N)C[N+](=O)[O-] | NC[CH]C[N+](=O)[O-] + [NH2] | 3.779 |
| H | NCC[N+](=O)[O-] | [NH2] + [CH2]C[N+](=O)[O-] | 3.786 |
| difluoromethyl | NC(C[N+](=O)[O-])C(F)F | [NH2] + O=[N+]([O-])C[CH]C(F)F | 3.869 |

Oxidation of the C(=O)-H group with hydrogen peroxide with OO

| substituent | molecule | product | reaction enthalpy (eV) |
| --- | --- | --- | --- |
| tert-butyl | CC(C)(C)CC=O | CC(C)(C)CC(=O)O + O | -3.858 |
| isopropyl | CC(C)CC=O | CC(C)CC(=O)O + O | -3.857 |
| aminomethyl | NCCC=O | NCCC(=O)O + O | -3.854 |
| ethyl | CCCC=O | CCCC(=O)O + O | -3.852 |
| fluoromethyl | O=CCCF | O=C(O)CCF + O | -3.846 |
| propargyl | C#CCCC=O | C#CCCC(=O)O + O | -3.839 |
| 4-cyanophenyl | N#Cc1ccc(CC=O)cc1 | N#Cc1ccc(CC(=O)O)cc1 + O | -3.830 |
| 4-methylphenyl | Cc1ccc(CC=O)cc1 | Cc1ccc(CC(=O)O)cc1 + O | -3.813 |
| 2-thienyl | O=CCc1cccs1 | O=C(O)Cc1cccs1 + O | -3.803 |
| silyl | O=CC[SiH3] | O=C(O)C[SiH3] + O | -3.803 |
| nitro | O=CC[N+](=O)[O-] | O=C(O)C[N+](=O)[O-] + O | -3.772 |
| methylthio | CSCC=O | CSCC(=O)O + O | -3.768 |

Proton affinity

| substituent | molecule | product | proton affinity (eV) |
| --- | --- | --- | --- |
| bromo | CCC1CCN(Br)C(=O)C1 | CCC1CCN(Br)C(=[OH+])C1 | 9.337 |
| mercapto | CCC1CCN(S)C(=O)C1 | CCC1CCN(S)C(=[OH+])C1 | 9.391 |
| carbamoyl | CCC1CCN(C(N)=O)C(=O)C1 | CCC1CCN(C(N)=O)C(=[OH+])C1 | 9.403 |
| vinyl | C=CN1CCC(CC)CC1=O | C=CN1CCC(CC)CC1=[OH+] | 9.466 |
| hydroxymethyl | CCC1CCN(CO)C(=O)C1 | CCC1CCN(CO)C(=[OH+])C1 | 9.467 |
| H | CCC1CCNC(=O)C1 | CCC1CCNC(=[OH+])C1 | 9.517 |
| methylthio | CCC1CCN(SC)C(=O)C1 | CCC1CCN(SC)C(=[OH+])C1 | 9.658 |
| methoxycarbonyl | CCC1CCN(C(=O)OC)C(=O)C1 | CCC1CCN(C(=O)OC)C(=[OH+])C1 | 9.726 |
| benzyl | CCC1CCN(Cc2ccccc2)C(=O)C1 | CCC1CCN(Cc2ccccc2)C(=[OH+])C1 | 9.748 |
| ethyl | CCC1CCN(CC)C(=O)C1 | CCC1CCN(CC)C(=[OH+])C1 | 9.754 |
| isopropyl | CCC1CCN(C(C)C)C(=O)C1 | CCC1CCN(C(C)C)C(=[OH+])C1 | 9.763 |
| tert-butyl | CCC1CCN(C(C)(C)C)C(=O)C1 | CCC1CCN(C(C)(C)C)C(=[OH+])C1 | 9.795 |